Binding of pairs of molecules (computed, gas phase, best geometry found, against the relaxed molecules far apart, ±0.4 kJ/mol)

pair	energy gained on contact (kJ/mol)
NC[C@@H]1CCN1 with CCO	31.5
C=NCC(C)=O with Cc1ccccc1	23.9
NC[C@@H]1C=N1 with CC(N)=O	32.3
CC[C@@H](C)CF with S	13.0
C=CC(=C)CN with CCO	22.1
Cl[C@@H]1CCN=N1 with NC=O	26.7
C[C@@H]([SiH3])C(=O)O with Br	26.8
C[C@@](N)(O)S with CN(C)C	28.9